One bond to hydrogen stretched or pressed: computed positions (Å) and forces (kJ/mol/Å, ±0.9); atoms in the order of the SMILES, hydrogens last

molecule,bond,relaxed length (Å),length (Å),"force on H, away from its neighbour (kJ/mol/Å)",energy above the relaxed shape (kJ/mol)
C=CO[C@H](/C=C\Cc1ccccc1)CF,C14–H30,1.088,1.306,-381.3,50.9
CC#C[C@H](Br)Cc1ccc(F)cc1,C9–H21,1.081,1.405,-468.2,102.5

C=CO[C@H](/C=C\Cc1ccccc1)CF

atom x y z Fx Fy Fz
C1 -0.684 -1.363 -2.537 0.3 2.6 -0.2
C2 -1.418 -2.429 -2.220 0.8 -0.2 3.7
O3 -2.005 -2.716 -1.029 4.0 0.4 -1.0
C4 -1.819 -1.776 0.023 -23.2 3.7 -13.4
C5 -0.447 -1.888 0.612 0.7 -3.5 5.1
C6 0.272 -0.894 1.135 -2.1 0.6 -0.8
C7 -0.113 0.552 1.203 2.0 2.1 -1.1
C8 0.966 1.477 0.686 -1.5 -2.9 1.7
C9 1.769 1.112 -0.394 0.7 1.1 -0.5
C10 2.738 1.982 -0.884 2.6 0.4 -2.6
C11 2.920 3.229 -0.297 -0.6 -1.0 -0.8
C12 2.126 3.600 0.783 1.7 2.7 1.0
C13 1.159 2.728 1.270 -0.9 0.2 0.6
C14 -2.894 -2.140 1.033 -299.3 25.3 -129.7
F15 -2.890 -1.195 2.044 -7.1 -19.4 -22.4
H16 -0.307 -1.289 -3.545 -0.3 0.0 0.3
H17 -0.442 -0.574 -1.844 -0.2 -0.4 -0.8
H18 -1.630 -3.211 -2.933 -0.7 -1.8 -1.3
H19 -2.024 -0.768 -0.346 1.4 -0.8 0.4
H20 -0.058 -2.900 0.641 0.0 0.0 -0.1
H21 1.238 -1.139 1.563 0.6 -0.5 -0.4
H22 -0.330 0.811 2.241 -0.7 0.3 0.7
H23 -1.039 0.729 0.653 -0.3 0.0 0.6
H24 1.642 0.140 -0.852 -0.5 -1.3 -0.3
H25 3.353 1.683 -1.722 -1.6 0.7 2.5
H26 3.675 3.904 -0.674 -0.5 -0.4 0.0
H27 2.264 4.565 1.250 -0.7 -1.3 -0.3
H28 0.547 3.020 2.115 0.6 -0.3 -0.9
H29 -2.698 -3.117 1.472 -19.4 0.2 -4.4
H30 -4.069 -2.132 0.464 344.1 -6.5 164.2

CC#C[C@H](Br)Cc1ccc(F)cc1

atom x y z Fx Fy Fz
C1 3.430 -1.064 -1.115 2.1 -2.2 1.7
C2 2.034 -1.419 -0.887 0.9 0.8 -0.1
C3 0.882 -1.716 -0.690 -2.3 -0.6 0.6
C4 -0.515 -2.024 -0.457 0.8 -1.0 0.6
Br5 -1.012 -3.633 -1.479 0.0 1.3 -0.1
C6 -1.460 -0.883 -0.842 -1.8 -3.5 0.3
C7 -1.224 0.324 0.023 4.1 9.7 1.6
C8 -1.856 0.436 1.262 -17.0 -3.5 23.9
C9 -1.619 1.524 2.094 -189.8 24.4 358.9
C10 -0.736 2.498 1.667 -9.2 20.4 37.1
F11 -0.502 3.555 2.462 2.4 -1.5 -5.7
C12 -0.092 2.425 0.445 -4.3 -5.9 0.2
C13 -0.342 1.330 -0.372 0.4 -3.0 -2.2
H14 4.064 -1.488 -0.339 -0.8 0.7 -1.2
H15 3.769 -1.441 -2.077 -0.4 0.2 -0.3
H16 3.556 0.017 -1.106 -0.1 0.8 -0.3
H17 -0.675 -2.316 0.579 -0.1 0.4 -1.1
H18 -2.484 -1.238 -0.729 0.5 0.1 0.2
H19 -1.303 -0.645 -1.894 0.0 0.7 0.9
H20 -2.550 -0.332 1.579 1.0 -0.3 -1.3
H21 -2.254 1.654 3.340 213.9 -38.7 -414.7
H22 0.585 3.213 0.149 -0.8 0.5 1.8
H23 0.157 1.253 -1.328 0.3 -0.2 -0.9